Reaction energies (calculated, isolated molecules, 298.15 K, from a machine-learned potential, ±3 kJ/mol):

{"reaction": "ClC1=CC2CCC1C2 + hydrogen bromide, Br ⇌ ClC1(Br)CC2CCC1C2", "heat_of_reaction_kj_per_mol": -77}
{"reaction": "ClC1=CC2CCC1C2 + hydrogen chloride, Cl ⇌ ClC1C2CCC(C2)C1Cl", "heat_of_reaction_kj_per_mol": -82}
{"reaction": "Clc1ccc(C2=CC3CCC2C3)cc1 + chlorine, ClCl ⇌ Clc1ccc(C2=CC3(Cl)CCC2C3)cc1 + hydrogen chloride, Cl", "heat_of_reaction_kj_per_mol": -134}
{"reaction": "Clc1ccc(C2=CC3CCC2C3)cc1 + hydrogen, [H][H] ⇌ Clc1ccc(C2CC3CCC2C3)cc1", "heat_of_reaction_kj_per_mol": -113}